Enthalpies of homolysis of CC(=O)C12CCCCC1C2, computed (isolated molecules, 298.15 K, from a machine-learned potential, ±0.02 eV):

bond: radicals formed, enthalpy of homolysis (eV)
C-C: methyl radical ([CH3]) + O=[C]C12CCCCC1C2, 3.598
C-C: acetyl radical (C[C]=O) + C1CCC2C[C]2C1, 3.986
C-H: CC(=O)C12[CH]CCCC1C2 + hydrogen atom ([H]), 4.088
C-H: CC(=O)C12CCC[CH]C1C2 + hydrogen atom ([H]), 4.101
C-H: [CH2]C(=O)C12CCCCC1C2 + hydrogen atom ([H]), 4.173
C-H: CC(=O)C12CC[CH]CC1C2 + hydrogen atom ([H]), 4.219
C-H: CC(=O)C12C[CH]CCC1C2 + hydrogen atom ([H]), 4.294
C-H: CC(=O)C12CCCC[C]1C2 + hydrogen atom ([H]), 4.628
C-H: CC(=O)C12[CH]C1CCCC2 + hydrogen atom ([H]), 4.730